# Enthalpies of isomers (computed, isolated molecules, 298.15 K, machine-learned potential, ±1.2 kJ/mol)

## C10H19OPS

isomer: enthalpy above the lowest of these (kJ/mol)
C=C[C@@H](C[C@@H](C=C)P(C)C)[S@@](C)=O: 0
C=C[C@@H](C[C@@H](C=C)P(C)C)[S@](C)=O: 1
C=C[C@H](C[C@@H](C=C)[S@@](C)=O)P(C)C: 3
C=C[C@H](C[C@@H](C=C)[S@](C)=O)P(C)C: 3

## C17H23N3O3

OCC[C@H]1NCCC[C@H](O[C@H](O)c2cccc3cccnc23)N1: 0
OCC[C@H]1NCCC[C@@H](O[C@H](O)c2cccc3cccnc23)N1: 1
OCC[C@H]1NCCC[C@H](O[C@@H](O)c2cccc3cccnc23)N1: 2
OCC[C@H]1NCCC[C@@H](O[C@@H](O)c2cccc3cccnc23)N1: 8